Calculated molecules in contact (isolated molecules, best geometry found, against the relaxed molecules far apart, ±0.4 kJ/mol)

{"pair": "CO with FF", "energy_gained_on_contact_kj_per_mol": 7, "closest_contact": "O···F 2.60 Å"}
{"pair": "CO with S", "energy_gained_on_contact_kj_per_mol": 14, "closest_contact": "O···H 2.15 Å"}
{"pair": "O=COCC[SiH3] with COC=O", "energy_gained_on_contact_kj_per_mol": 20, "closest_contact": "H···O 2.37 Å"}
{"pair": "C[Si](C)(C)C=N with FC(F)F", "energy_gained_on_contact_kj_per_mol": 24, "closest_contact": "N···H 2.27 Å"}
{"pair": "CSCC(=O)F with c1ccncc1", "energy_gained_on_contact_kj_per_mol": 22, "closest_contact": "H···N 2.37 Å"}
{"pair": "CN with OC=O", "energy_gained_on_contact_kj_per_mol": 54, "closest_contact": "N···H 1.71 Å"}